## Calculated bonds broken and formed (isolated molecules, 298.15 K, bond dissociation enthalpies in kJ/mol, ±2 kJ/mol)

CC(=O)Oc1cccnc1CO + hydrogen fluoride, F → CC(=O)Oc1cccnc1F + methanol, CO
Broken: C-C in CC(=O)Oc1cccnc1CO 414.0, F-H in hydrogen fluoride, F 570.3
Formed: C-F in CC(=O)Oc1cccnc1F 524.2, C-H in methanol, CO 401.6
ΔH = 984.3 - 925.8 = 58.5 kJ/mol